Calculated conformers (isolated molecules, atoms numbered as in the SMILES, hydrogens last, machine-learned potential, ±0.004 eV)

O=Cc1cc(F)ccn1:

| conformer | shape | energy above the lowest (eV) |
| --- | --- | --- |
| 1 | O1-C2-C3-C4 -1° | 0.000 |
| 2 | O1-C2-C3-C4 -180° | 0.195 |

O=Cc1cc(S)ccn1:

| conformer | shape | energy above the lowest (eV) |
| --- | --- | --- |
| 1 | O1-C2-C3-C4 0°; C4-C5-S6-H12 0° | 0.000 |
| 2 | O1-C2-C3-C4 0°; C4-C5-S6-H12 179° | 0.012 |
| 3 | O1-C2-C3-C4 -180°; C4-C5-S6-H12 180° | 0.201 |

O=[N+]([O-])c1ccnc(C2CC2)c1:

| conformer | shape | energy above the lowest (eV) |
| --- | --- | --- |
| 1 | O1-N2-C4-C5 -180°; N7-C8-C9-C10 -33° | 0.000 |
| 2 | O1-N2-C4-C5 0°; N7-C8-C9-C10 -145° | 0.068 |